**Computed enthalpies of homolysis (gas phase, 298.15 K, ±0.4 kcal/mol)**

CNS(=O)(=O)CO:

| bond | radicals formed | enthalpy of homolysis (kcal/mol) |
| --- | --- | --- |
| C-N | methyl radical ([CH3]) + [NH]S(=O)(=O)CO | 89.4 |
| N-S | C[NH] + O=[S](=O)CO | 74.7 |
| C-S | CN[S](=O)=O + [CH2]O | 71.0 |
| C-O | [CH2]S(=O)(=O)NC + hydroxyl radical ([OH]) | 96.7 |
| C-H | [CH2]NS(=O)(=O)CO + hydrogen atom ([H]) | 95.7 |
| N-H | C[N]S(=O)(=O)CO + hydrogen atom ([H]) | 101.5 |
| C-H | CNS(=O)(=O)[CH]O + hydrogen atom ([H]) | 93.8 |
| O-H | CNS(=O)(=O)C[O] + hydrogen atom ([H]) | 109.1 |

CC1SCC(CO)S1:

| bond | radicals formed | enthalpy of homolysis (kcal/mol) |
| --- | --- | --- |
| C-C | methyl radical ([CH3]) + OCC1CS[CH]S1 | 77.3 |
| C-C | CC1S[CH]CS1 + [CH2]O | 80.1 |
| C-O | [CH2]C1CSC(C)S1 + hydroxyl radical ([OH]) | 94.7 |
| C-H | [CH2]C1SCC(CO)S1 + hydrogen atom ([H]) | 100.8 |
| C-H | C[C]1SCC(CO)S1 + hydrogen atom ([H]) | 86.8 |
| C-H | CC1S[CH]C(CO)S1 + hydrogen atom ([H]) | 91.9 |
| C-H | CC1SC[C](CO)S1 + hydrogen atom ([H]) | 92.3 |
| C-H | CC1SCC([CH]O)S1 + hydrogen atom ([H]) | 93.7 |
| O-H | CC1SCC(C[O])S1 + hydrogen atom ([H]) | 105.0 |